Computed conformers (gas phase, atoms numbered as in the SMILES, hydrogens last, machine-learned potential, ±0.004 eV)

**CC(=O)N[C@H]1CCCCC[C@@H]1OC(F)(F)F**

conformer,shape,ΔE (eV)
1,C1-C2-N4-C5 -171°; C2-N4-C5-C6 -65°; C10-C11-O12-C13 105°; C11-O12-C13-F14 64°,0.000
2,C1-C2-N4-C5 175°; C2-N4-C5-C6 76°; C10-C11-O12-C13 104°; C11-O12-C13-F14 63°,0.013
3,C1-C2-N4-C5 171°; C2-N4-C5-C6 81°; C10-C11-O12-C13 104°; C11-O12-C13-F14 -57°,0.036
4,C1-C2-N4-C5 -170°; C2-N4-C5-C6 -65°; C10-C11-O12-C13 104°; C11-O12-C13-F14 -176°,0.038
5,C1-C2-N4-C5 173°; C2-N4-C5-C6 76°; C10-C11-O12-C13 107°; C11-O12-C13-F14 -55°,0.059

**Nc1ccc(CBS)cc1**

conformer,shape,ΔE (eV)
1,H11-N1-C2-C3 27°; C4-C5-C6-B7 90°; C5-C6-B7-S8 0°; C6-B7-S8-H18 0°,0.000
2,H11-N1-C2-C3 156°; C4-C5-C6-B7 -92°; C5-C6-B7-S8 -107°; C6-B7-S8-H18 175°,0.081
3,H11-N1-C2-C3 156°; C4-C5-C6-B7 -83°; C5-C6-B7-S8 -102°; C6-B7-S8-H18 -4°,0.086
4,H11-N1-C2-C3 -27°; C4-C5-C6-B7 -98°; C5-C6-B7-S8 -111°; C6-B7-S8-H18 -3°,0.088